## Enthalpies of isomers (computed, gas phase, 298.15 K)

### C11H12FNO2 (±3 kJ/mol)

isomer: enthalpy above the lowest of these (kJ/mol)
C=C(C)C[C@@H](F)c1ccc([N+](=O)[O-])cc1: 292
C=C[C@@H](CF)OC(=O)Cc1ccncc1: 57
Nc1ccc([C@@H](O)/C=C/C(=O)CF)cc1: 74
NCCC(=O)/C=C(\O)c1ccc(F)cc1: 0
NCCC(=O)C(=O)Cc1ccc(F)cc1: 34
CC(=O)COC(=N)Cc1ccc(F)cc1: 26

### C9H19NSi (±0.9 kJ/mol)

CN(C)/C=C/C=C/[Si](C)(C)C: 0
CN(C)/C=C/C=C\[Si](C)(C)C: 6
CN(C)/C=C\C=C/[Si](C)(C)C: 28
CN(C)/C=C\C=C\[Si](C)(C)C: 19